Geometry and vibrations (computed, gas phase, Å, at the energy minimum)

**CC[C@H]1CC[C@@H](N)CC1, C8H17N**

Frequencies (harmonic, cm-1): 57, 105, 195, 222, 250, 261, 305, 330, 370, 416, 442, 482, 499, 640, 755, 798, 812, 830, 875, 908, 936, 954, 990, 1028, 1039, 1050, 1072, 1083, 1108, 1126, 1159, 1185, 1187, 1262, 1282, 1295, 1297, 1319, 1343, 1348, 1369, 1384, 1390, 1407, 1415, 1419, 1429, 1485, 1491, 1497, 1502, 1508, 1511, 1520, 1654, 2935, 3006, 3019, 3026, 3027, 3028, 3033, 3035, 3064, 3069, 3074, 3082, 3083, 3109, 3116, 3490, 3576
Zero-point energy: 642 kJ/mol
Entropy at 298.15 K (vibrations below 60 cm^-1 counted as 60): 396.0 J/(mol K)
Rotational constants (GHz): 2.779, 1.037, 0.935

26
CC[C@H]1CC[C@@H](N)CC1 C8H17N
C 1.38 -1.30 0.15
C -0.07 0.46 1.32
H -3.52 0.86 -0.81
C 1.02 0.99 -0.87
H 0.52 -1.73 -0.37
C -1.38 0.18 0.59
C -1.48 0.99 -0.69
H 2.04 0.54 0.96
H 2.49 -1.70 1.97
C 1.66 -2.12 1.40
H -2.81 1.20 -2.23
C -0.29 0.71 -1.59
H -0.01 -0.12 2.24
N -2.72 0.64 -1.39
H -0.04 1.51 1.61
H -0.35 -0.33 -1.92
C 1.15 0.18 0.43
H -2.22 0.41 1.25
H 1.87 0.76 -1.53
H 1.08 2.05 -0.63
H 1.93 -3.15 1.14
H -0.36 1.33 -2.49
H 2.22 -1.39 -0.54
H 0.80 -2.17 2.06
H -1.46 -0.88 0.33
H -1.45 2.06 -0.41

**CC[C@H]1CC[C@H](N)CC1, C8H17N**

Frequencies (harmonic, cm-1): 75, 104, 193, 216, 229, 249, 276, 325, 349, 404, 446, 464, 490, 590, 764, 798, 800, 847, 892, 910, 939, 960, 986, 1031, 1046, 1057, 1084, 1092, 1106, 1134, 1161, 1190, 1226, 1259, 1281, 1285, 1301, 1318, 1345, 1350, 1350, 1377, 1395, 1406, 1416, 1419, 1428, 1485, 1490, 1493, 1497, 1506, 1508, 1516, 1654, 2938, 2985, 3005, 3009, 3017, 3021, 3023, 3036, 3054, 3063, 3067, 3071, 3081, 3108, 3118, 3493, 3580
Zero-point energy: 641 kJ/mol
Entropy at 298.15 K (vibrations below 60 cm^-1 counted as 60): 397.6 J/(mol K)
Rotational constants (GHz): 3.741, 0.882, 0.758

26
CC[C@H]1CC[C@H](N)CC1 C8H17N
H -1.68 1.14 -1.77
C 0.77 -1.85 0.56
C -0.48 0.78 -0.02
C -0.45 -1.36 1.32
H -0.29 3.54 -0.45
H 1.38 1.14 -1.07
H 1.97 -0.14 0.97
H -1.06 -2.21 1.65
H 0.17 2.80 -1.98
C -0.67 2.99 -1.31
H -0.11 -0.85 2.23
C -1.29 -0.41 0.47
H -1.68 -0.95 -0.40
N 1.58 -2.69 1.43
C -1.35 1.70 -0.88
H -2.26 1.94 -0.32
H -2.16 -0.06 1.04
H 2.39 -3.04 0.93
C 1.59 -0.66 0.09
H 2.46 -1.01 -0.47
H -0.15 1.35 0.85
H -1.36 3.64 -1.84
C 0.76 0.29 -0.77
H 0.42 -2.39 -0.33
H 1.06 -3.49 1.74
H 0.44 -0.21 -1.68

**CS/C=C\[C@@H](C=O)c1ccc(C)cc1, C12H14OS**

Frequencies (harmonic, cm-1): 16, 18, 37, 51, 60, 82, 125, 156, 171, 184, 213, 247, 311, 363, 372, 413, 418, 522, 553, 557, 648, 687, 725, 728, 743, 759, 789, 830, 835, 853, 932, 953, 963, 977, 985, 995, 1007, 1034, 1041, 1065, 1108, 1131, 1198, 1206, 1228, 1238, 1253, 1299, 1328, 1352, 1355, 1380, 1418, 1418, 1445, 1478, 1492, 1496, 1502, 1551, 1623, 1651, 1662, 1776, 2935, 3016, 3040, 3050, 3106, 3128, 3142, 3152, 3161, 3165, 3169, 3181, 3185, 3192
Zero-point energy: 596 kJ/mol
Entropy at 298.15 K (vibrations below 60 cm^-1 counted as 60): 526.1 J/(mol K)
Rotational constants (GHz): 0.798, 0.384, 0.285

28
CS/C=C\[C@@H](C=O)c1ccc(C)cc1 C12H14OS
H -1.35 -3.12 -1.44
C -1.19 -1.05 -0.93
H 1.93 2.53 -1.84
C -0.42 -4.34 0.80
O -2.75 2.08 -1.70
C -0.95 1.37 -0.26
H -3.12 1.40 0.16
H -0.76 1.91 0.68
H -0.34 1.87 -2.32
C -2.39 1.65 -0.63
C 3.23 3.42 0.37
C -0.35 -0.57 1.26
C 1.27 2.20 -1.04
S 2.00 2.12 0.55
H -1.28 -4.90 0.43
H -0.07 0.15 2.02
C -0.83 -0.11 0.04
H 0.46 -4.73 0.29
C 0.01 1.84 -1.30
C -1.06 -2.41 -0.68
H -0.30 -4.55 1.86
H 3.83 3.42 1.28
H -1.56 -0.71 -1.89
C -0.23 -1.93 1.51
H 2.76 4.39 0.25
H 3.89 3.21 -0.47
C -0.58 -2.87 0.54
H 0.15 -2.27 2.47

**C[P@@](CS(=O)(=O)CCCO)c1nnns1, C6H12N3O3PS2**

Frequencies (harmonic, cm-1): 41, 48, 66, 81, 92, 137, 144, 151, 174, 195, 207, 233, 246, 264, 297, 316, 353, 381, 406, 437, 488, 517, 565, 593, 622, 656, 666, 705, 720, 722, 764, 797, 812, 888, 907, 927, 933, 940, 1019, 1059, 1072, 1111, 1117, 1140, 1157, 1193, 1224, 1236, 1277, 1306, 1319, 1333, 1352, 1366, 1377, 1397, 1427, 1451, 1464, 1468, 1481, 1481, 1535, 3034, 3042, 3052, 3063, 3072, 3099, 3116, 3129, 3131, 3132, 3151, 3775
Zero-point energy: 524 kJ/mol
Entropy at 298.15 K (vibrations below 60 cm^-1 counted as 60): 541.2 J/(mol K)
Rotational constants (GHz): 0.612, 0.412, 0.303

27
C[P@@](CS(=O)(=O)CCCO)c1nnns1 C6H12N3O3PS2
N 3.75 0.42 1.04
H -0.51 0.62 3.37
H 1.29 -1.69 -2.18
H -2.70 0.40 0.25
H -0.62 1.38 -0.56
H 0.59 -1.04 -3.68
N 1.89 1.45 0.37
H -3.00 -1.33 0.46
H 0.30 0.05 1.91
S -1.01 -0.95 -0.64
C -0.62 0.48 2.29
H 2.32 -0.87 -3.38
C -2.26 -0.54 0.58
O 0.15 -1.48 0.03
C -1.78 -0.46 2.03
H -2.64 -0.15 2.62
S 3.48 -0.27 -0.47
O -0.87 1.73 1.66
P 1.05 0.77 -2.17
O -1.63 -1.72 -1.68
H -1.37 0.85 -2.08
N 2.84 1.27 1.32
C 2.09 0.67 -0.68
C 1.35 -0.88 -2.90
C -0.59 0.63 -1.35
H -0.01 2.13 1.47
H -1.49 -1.45 2.38

**C=Cc1ncsc1NC(=O)[C@@]1(C(F)F)[C@@H](C[N+](=O)[O-])[C@@H]1OC, C12H13F2N3O4S**

Frequencies (harmonic, cm-1): 14, 22, 28, 47, 58, 72, 80, 87, 95, 104, 128, 153, 158, 167, 183, 189, 202, 249, 279, 293, 302, 318, 332, 352, 416, 462, 471, 505, 538, 565, 579, 587, 588, 615, 650, 674, 685, 709, 741, 749, 789, 819, 850, 874, 890, 929, 932, 944, 994, 1000, 1023, 1034, 1048, 1057, 1075, 1093, 1130, 1162, 1177, 1190, 1211, 1239, 1257, 1265, 1284, 1298, 1321, 1346, 1356, 1374, 1384, 1395, 1412, 1431, 1442, 1474, 1481, 1486, 1502, 1508, 1520, 1524, 1612, 1616, 1679, 1716, 3027, 3094, 3103, 3135, 3151, 3154, 3160, 3161, 3165, 3175, 3222, 3261, 3623
Zero-point energy: 670 kJ/mol
Entropy at 298.15 K (vibrations below 60 cm^-1 counted as 60): 656.0 J/(mol K)
Rotational constants (GHz): 0.417, 0.149, 0.127

35
C=Cc1ncsc1NC(=O)[C@@]1(C(F)F)[C@@H](C[N+](=O)[O-])[C@@H]1OC C12H13F2N3O4S
H -4.75 1.03 -1.24
H 5.18 1.82 -2.24
H -2.46 -0.10 1.73
H -4.82 0.56 0.48
H -2.12 -2.10 0.51
O -2.25 3.81 2.41
H 2.95 -2.45 0.21
H 1.26 -1.27 0.00
H -5.45 -0.54 -0.78
C 4.48 1.15 -1.78
C 3.71 -0.66 -0.79
C 3.84 -1.99 -0.21
F -0.79 -2.39 -0.93
H -0.77 1.70 2.43
H -2.26 1.24 -1.04
C 4.99 -2.67 -0.15
C -1.93 0.53 1.02
H -0.91 2.42 0.82
C -1.14 -1.76 0.21
N 1.30 -0.36 -0.41
N 4.81 -0.02 -1.32
N -2.56 2.68 2.07
C -2.38 0.38 -0.39
C -1.09 -0.27 0.02
C -4.68 0.19 -0.54
S 2.82 1.59 -1.62
O -3.68 2.21 2.11
F -0.23 -2.15 1.16
C 2.55 0.07 -0.87
H 5.03 -3.65 0.29
H 5.90 -2.24 -0.55
C 0.16 0.37 -0.51
O 0.15 1.50 -0.98
O -3.43 -0.47 -0.68
C -1.43 1.82 1.57